Reaction energies (computed, gas phase, 298.15 K, ±0.02 to 0.05 eV)

reaction: type; ΔH (eV); Gibbs energy of reaction (eV); log10 K
- COCCC(=O)NCc1ccc(C(F)(F)F)cc1 + ClCl (chlorine) -> COCC(Cl)C(=O)NCc1ccc(C(F)(F)F)cc1 + Cl (hydrogen chloride): chlorination of a saturated carbon; -1.076; -1.043; 17.6
- COCCC(=O)NCc1ccc(C(F)(F)F)cc1 + C (methane) -> CCCOC + O=CNCc1ccc(C(F)(F)F)cc1: exchange of groups with methane; 0.474; 0.327; -5.5
- COCCC(=O)NCc1ccc(C(F)(F)F)cc1 + O (water) -> COCCC(=O)O + NCc1ccc(C(F)(F)F)cc1: hydrolysis of the C(=O)-N bond; 0.356; 0.224; -3.8
- COCCC(=O)NCc1ccc(C(F)(F)F)cc1 + C (methane) -> CCC(=O)NCc1ccc(C(F)(F)F)cc1 + COC (dimethyl ether): exchange of groups with methane; 0.333; 0.223; -3.8
- COCCC(=O)NCc1ccc(C(F)(F)F)cc1 + ClCl (chlorine) -> COC(Cl)CC(=O)NCc1ccc(C(F)(F)F)cc1 + Cl (hydrogen chloride): chlorination of a saturated carbon; -1.443; -1.408; 23.8
- COCCC(=O)NCc1ccc(C(F)(F)F)cc1 + O[N+](=O)[O-] (nitric acid) -> COCCC(=O)NCc1ccc(C(F)(F)F)c([N+](=O)[O-])c1 + O (water): nitration of the aromatic ring with nitric acid; -1.011; -0.919; 15.5
- COCCC(=O)NCc1ccc(C(F)(F)F)cc1 + ClCl (chlorine) -> COCCC(=O)NCc1ccc(C(F)(F)F)cc1Cl + Cl (hydrogen chloride): chlorination of the aromatic ring; -1.224; -1.191; 20.1
- COCCC(=O)NCc1ccc(C(F)(F)F)cc1 + ClCl (chlorine) -> COCCC(=O)NCc1ccc(C(F)(F)F)c(Cl)c1 + Cl (hydrogen chloride): chlorination of the aromatic ring; -1.149; -1.108; 18.7
- CCN1CCC2(Cl)OCCC(O)C2(N)C1 + O (water) -> CCN1CCC2(O)OCCC(O)C2(N)C1 + Cl (hydrogen chloride): exchange of chlorine for hydroxyl; 0.136; 0.156; -2.6
- CCN1CCC2(Cl)OCCC(O)C2(N)C1 -> CCN1CCC2(Cl)OCC=CC2(N)C1 + O (water): loss of water; 0.747; 0.214; -3.6
- CCN1CCC2(Cl)OCCC(O)C2(N)C1 + ClCl (chlorine) -> CC(Cl)N1CCC2(Cl)OCCC(O)C2(N)C1 + Cl (hydrogen chloride): chlorination of a saturated carbon; -1.599; -1.577; 26.6
- CCN1CCC2(Cl)OCCC(O)C2(N)C1 + ClCl (chlorine) -> CCN1CCC2(Cl)OCC(Cl)C(O)C2(N)C1 + Cl (hydrogen chloride): chlorination of a saturated carbon; -1.167; -1.151; 19.5
- CCN1CCC2(Cl)OCCC(O)C2(N)C1 + C (methane) -> CC (ethane) + CN1CCC2(Cl)OCCC(O)C2(N)C1: exchange of groups with methane; 0.103; 0.062; -1.0
- CCN1CCC2(Cl)OCCC(O)C2(N)C1 -> CCN1CCC2(Cl)OCCC(=O)C2(N)C1 + [H][H] (hydrogen): loss of hydrogen from the alcohol; 0.872; 0.462; -7.8
- CCN1CCC2(Cl)OCCC(O)C2(N)C1 -> CCN1CC=C2OCCC(O)C2(N)C1 + Cl (hydrogen chloride): loss of hydrogen chloride; 0.963; 0.428; -7.2
- COC(=O)c1cc2ccc(C(C)(C)C)cc2o1 + O (water) -> CC(C)(C)c1ccc2cc(C(=O)O)oc2c1 + CO (methanol): hydrolysis of the C(=O)-O bond; 0.222; 0.169; -2.9
- COC(=O)c1cc2ccc(C(C)(C)C)cc2o1 + ClCl (chlorine) -> COC(=O)c1cc2ccc(C(C)(C)CCl)cc2o1 + Cl (hydrogen chloride): chlorination of a saturated carbon; -1.227; -1.193; 20.2
- COC(=O)c1cc2ccc(C(C)(C)C)cc2o1 + C (methane) -> COC=O (methyl formate) + Cc1cc2ccc(C(C)(C)C)cc2o1: exchange of groups with methane; 0.223; 0.121; -2.1
- COC(=O)c1cc2ccc(C(C)(C)C)cc2o1 + ClCl (chlorine) -> COC(=O)c1cc2ccc(C(C)(C)C)c(Cl)c2o1 + Cl (hydrogen chloride): chlorination of the aromatic ring; -1.028; -0.988; 16.7
- COC(=O)c1cc2ccc(C(C)(C)C)cc2o1 + ClCl (chlorine) -> COC(=O)c1oc2cc(C(C)(C)C)ccc2c1Cl + Cl (hydrogen chloride): chlorination of the aromatic ring; -1.089; -1.068; 18.1
- COC(=O)c1cc2ccc(C(C)(C)C)cc2o1 + O[N+](=O)[O-] (nitric acid) -> COC(=O)c1cc2cc([N+](=O)[O-])c(C(C)(C)C)cc2o1 + O (water): nitration of the aromatic ring with nitric acid; -0.977; -0.908; 15.3
- COC(=O)c1cc2ccc(C(C)(C)C)cc2o1 + O[N+](=O)[O-] (nitric acid) -> COC(=O)c1cc2c([N+](=O)[O-])cc(C(C)(C)C)cc2o1 + O (water): nitration of the aromatic ring with nitric acid; -1.314; -1.251; 21.1
- COC(=O)c1cc2ccc(C(C)(C)C)cc2o1 + ClCl (chlorine) -> CC(C)(C)c1ccc2cc(C(=O)OCCl)oc2c1 + Cl (hydrogen chloride): chlorination of a saturated carbon; -1.210; -1.164; 19.7
- CN(C)c1nc(COC2COCc3nsc(F)c32)c(CF)n1C + C (methane) -> CF (fluoromethane) + Cc1c(COC2COCc3nsc(F)c32)nc(N(C)C)n1C: exchange of groups with methane; 0.222; 0.110; -1.9
- CN(C)c1nc(COC2COCc3nsc(F)c32)c(CF)n1C + ClCl (chlorine) -> CN(C)c1nc(COC2COCc3nsc(F)c32)c(C(F)Cl)n1C + Cl (hydrogen chloride): chlorination of a saturated carbon; -1.230; -1.224; 20.7
- CN(C)c1nc(COC2COCc3nsc(F)c32)c(CF)n1C + ClCl (chlorine) -> CN(C)c1nc(COC2c3c(nsc3F)COC2Cl)c(CF)n1C + Cl (hydrogen chloride): chlorination of a saturated carbon; -1.434; -1.419; 24.0
- N#Cc1ccc(N(C(=O)O)C2CO2)cc1 + O[N+](=O)[O-] (nitric acid) -> N#Cc1ccc(N(C(=O)O)C2CO2)cc1[N+](=O)[O-] + O (water): nitration of the aromatic ring with nitric acid; -1.014; -0.937; 15.8
- N#Cc1ccc(N(C(=O)O)C2CO2)cc1 + CN (methylamine) -> CNC(=O)N(c1ccc(C#N)cc1)C1CO1 + O (water): condensation of the acid with methylamine; -0.348; -0.299; 5.1
- N#Cc1ccc(N(C(=O)O)C2CO2)cc1 + ClCl (chlorine) -> N#Cc1ccc(N(C(=O)O)C2OC2Cl)cc1 + Cl (hydrogen chloride): chlorination of a saturated carbon; -1.295; -1.272; 21.5
- N#Cc1ccc(N(C(=O)O)C2CO2)cc1 + ClCl (chlorine) -> N#Cc1ccc(N(C(=O)O)C2CO2)c(Cl)c1 + Cl (hydrogen chloride): chlorination of the aromatic ring; -1.195; -1.172; 19.8
- N#Cc1ccc(N(C(=O)O)C2CO2)cc1 + ClCl (chlorine) -> N#Cc1ccc(N(C(=O)O)C2CO2)cc1Cl + Cl (hydrogen chloride): chlorination of the aromatic ring; -1.171; -1.141; 19.3
- N#Cc1ccc(N(C(=O)O)C2CO2)cc1 + O (water) -> NC(=O)c1ccc(N(C(=O)O)C2CO2)cc1: addition of water to the C≡N bond; -0.786; -0.291; 4.9
- N#Cc1ccc(N(C(=O)O)C2CO2)cc1 + O (water) -> N#Cc1ccc(N(C(=O)O)C(O)CO)cc1: opening of the epoxide with water; -1.212; -0.703; 11.9
- N#Cc1ccc(N(C(=O)O)C2CO2)cc1 + CO (methanol) -> COC(=O)N(c1ccc(C#N)cc1)C1CO1 + O (water): esterification with methanol; -0.213; -0.160; 2.7
- CC(C)C1CCOC1 + C (methane) -> CC (ethane) + CCC1CCOC1: exchange of groups with methane; 0.190; 0.137; -2.3
- CC(C)C1CCOC1 + C (methane) -> CC1CCOC1 + CCC (propane): exchange of groups with methane; 0.186; 0.104; -1.8
- CC(C)C1CCOC1 + ClCl (chlorine) -> CC(CCl)C1CCOC1 + Cl (hydrogen chloride): chlorination of a saturated carbon; -1.243; -1.212; 20.5
- CC(C)C1CCOC1 + ClCl (chlorine) -> CC(C)C1COC(Cl)C1 + Cl (hydrogen chloride): chlorination of a saturated carbon; -1.556; -1.513; 25.6
- Nc1nnc(S(=O)(=O)COC(F)(F)F)nc1CCC=O + NO (hydroxylamine) -> Nc1nnc(S(=O)(=O)COC(F)(F)F)nc1CCC=NO + O (water): oxime formation; -0.518; -0.465; 7.9
- Nc1nnc(S(=O)(=O)COC(F)(F)F)nc1CCC=O + OO (hydrogen peroxide) -> Nc1nnc(S(=O)(=O)COC(F)(F)F)nc1CCC(=O)O + O (water): oxidation of the C(=O)-H group with hydrogen peroxide; -3.745; -3.739; 63.2
- Nc1nnc(S(=O)(=O)COC(F)(F)F)nc1CCC=O + [H][H] (hydrogen) -> Nc1nnc(S(=O)(=O)COC(F)(F)F)nc1CCCO: hydrogenation of the C=O bond; -0.614; -0.251; 4.2
- Nc1nnc(S(=O)(=O)COC(F)(F)F)nc1CCC=O + ClCl (chlorine) -> Nc1nnc(S(=O)(=O)COC(F)(F)F)nc1CC(Cl)C=O + Cl (hydrogen chloride): chlorination of a saturated carbon; -1.102; -1.084; 18.3
- Nc1nnc(S(=O)(=O)COC(F)(F)F)nc1CCC=O + CN (methylamine) -> CN=CCCc1nc(S(=O)(=O)COC(F)(F)F)nnc1N + O (water): imine formation with methylamine; -0.182; -0.150; 2.5
- Nc1nnc(S(=O)(=O)COC(F)(F)F)nc1CCC=O + C (methane) -> CCC=O (propanal) + Cc1nc(S(=O)(=O)COC(F)(F)F)nnc1N: exchange of groups with methane; 0.219; 0.050; -0.8
- Nc1nnc(S(=O)(=O)COC(F)(F)F)nc1CCC=O + ClCl (chlorine) -> Nc1nnc(S(=O)(=O)COC(F)(F)F)nc1C(Cl)CC=O + Cl (hydrogen chloride): chlorination of a saturated carbon; -1.051; -1.030; 17.4
- Nc1nnc(S(=O)(=O)COC(F)(F)F)nc1CCC=O + C (methane) -> C=O (formaldehyde) + CCCc1nc(S(=O)(=O)COC(F)(F)F)nnc1N: exchange of groups with methane; 0.596; 0.485; -8.2
- C#Cc1cccc(C(C)(C)C)n1 + [H][H] (hydrogen) -> C=Cc1cccc(C(C)(C)C)n1: hydrogenation of the C#C bond to C=C; -1.904; -1.516; 25.6
- C#Cc1cccc(C(C)(C)C)n1 + O[N+](=O)[O-] (nitric acid) -> C#Cc1cc([N+](=O)[O-])cc(C(C)(C)C)n1 + O (water): nitration of the aromatic ring with nitric acid; -1.191; -1.135; 19.2
- C#Cc1cccc(C(C)(C)C)n1 + O[N+](=O)[O-] (nitric acid) -> C#Cc1ccc([N+](=O)[O-])c(C(C)(C)C)n1 + O (water): nitration of the aromatic ring with nitric acid; -0.936; -0.878; 14.8
- C#Cc1cccc(C(C)(C)C)n1 + ClCl (chlorine) -> C#Cc1nc(C(C)(C)C)ccc1Cl + Cl (hydrogen chloride): chlorination of the aromatic ring; -1.198; -1.176; 19.9
- C#Cc1cccc(C(C)(C)C)n1 + ClCl (chlorine) -> C#Cc1cccc(C(C)(C)CCl)n1 + Cl (hydrogen chloride): chlorination of a saturated carbon; -1.272; -1.243; 21.0
- C#Cc1cccc(C(C)(C)C)n1 + ClCl (chlorine) -> C#Cc1cc(Cl)cc(C(C)(C)C)n1 + Cl (hydrogen chloride): chlorination of the aromatic ring; -1.271; -1.248; 21.1
- C#Cc1cccc(C(C)(C)C)n1 + C (methane) -> C#Cc1cccc(C(C)C)n1 + CC (ethane): exchange of groups with methane; 0.184; 0.111; -1.9
- O=S(=O)(CCc1ccccc1)NCC1CC1 + ClCl (chlorine) -> O=S(=O)(CCc1ccc(Cl)cc1)NCC1CC1 + Cl (hydrogen chloride): chlorination of the aromatic ring; -1.212; -1.186; 20.0
- O=S(=O)(CCc1ccccc1)NCC1CC1 + [H][H] (hydrogen) -> CCCCNS(=O)(=O)CCc1ccccc1: opening of the three-membered ring with hydrogen; -1.576; -1.224; 20.7
- O=S(=O)(CCc1ccccc1)NCC1CC1 + C (methane) -> CC1CC1 (methylcyclopropane) + CNS(=O)(=O)CCc1ccccc1: exchange of groups with methane; 0.313; 0.159; -2.7
- O=S(=O)(CCc1ccccc1)NCC1CC1 + ClCl (chlorine) -> O=S(=O)(CCc1ccccc1Cl)NCC1CC1 + Cl (hydrogen chloride): chlorination of the aromatic ring; -1.338; -1.281; 21.7
- O=S(=O)(CCc1ccccc1)NCC1CC1 + O[N+](=O)[O-] (nitric acid) -> O=[N+]([O-])c1ccccc1CCS(=O)(=O)NCC1CC1 + O (water): nitration of the aromatic ring with nitric acid; -1.201; -1.142; 19.3
- O=S(=O)(CCc1ccccc1)NCC1CC1 + C (methane) -> CCc1ccccc1 (ethylbenzene) + CS(=O)(=O)NCC1CC1: exchange of groups with methane; 0.227; 0.082; -1.4
- O=S(=O)(CCc1ccccc1)NCC1CC1 + ClCl (chlorine) -> O=S(=O)(CCc1ccccc1)NCC1(Cl)CC1 + Cl (hydrogen chloride): chlorination of a saturated carbon; -1.272; -1.229; 20.8
- O=S(=O)(CCc1ccccc1)NCC1CC1 + O[N+](=O)[O-] (nitric acid) -> O=[N+]([O-])c1cccc(CCS(=O)(=O)NCC2CC2)c1 + O (water): nitration of the aromatic ring with nitric acid; -1.269; -1.183; 20.0
- OC1OC1c1ccco1 -> C1=C(c2ccco2)O1 + O (water): loss of water; 2.643; 2.086; -35.3
- OC1OC1c1ccco1 + O[N+](=O)[O-] (nitric acid) -> O=[N+]([O-])c1ccoc1C1OC1O + O (water): nitration of the aromatic ring with nitric acid; -1.128; -1.065; 18.0
- OC1OC1c1ccco1 + O (water) -> OC(O)C(O)c1ccco1: opening of the epoxide with water; -1.033; -0.580; 9.8
- OC1OC1c1ccco1 -> O=C1OC1c1ccco1 + [H][H] (hydrogen): loss of hydrogen from the alcohol; 0.723; 0.317; -5.4
- OC1OC1c1ccco1 + O[N+](=O)[O-] (nitric acid) -> O=[N+]([O-])c1ccc(C2OC2O)o1 + O (water): nitration of the aromatic ring with nitric acid; -1.066; -1.009; 17.1
- OC1OC1c1ccco1 + ClCl (chlorine) -> OC1OC1c1cc(Cl)co1 + Cl (hydrogen chloride): chlorination of the aromatic ring; -1.099; -1.091; 18.4
- OC1OC1c1ccco1 + ClCl (chlorine) -> OC1(Cl)OC1c1ccco1 + Cl (hydrogen chloride): chlorination of a saturated carbon; -1.266; -1.243; 21.0
- OC1OC1c1ccco1 + ClCl (chlorine) -> OC1OC1(Cl)c1ccco1 + Cl (hydrogen chloride): chlorination of a saturated carbon; -1.274; -1.258; 21.3
- C=COC(=O)COC(C)=O + BrBr (bromine) -> CC(=O)OCC(=O)OC(Br)CBr: addition of bromine to the C=C bond; -1.176; -0.658; 11.1
- C=COC(=O)COC(C)=O + O (water) -> CC(=O)OCC(=O)OCCO: addition of water to the C=C bond; -0.481; 0.057; -1.0
- C=COC(=O)COC(C)=O + C (methane) -> C=COC(=O)COC=O + CC (ethane): exchange of groups with methane; 0.459; 0.449; -7.6
- C=COC(=O)COC(C)=O + Br (hydrogen bromide) -> CC(=O)OCC(=O)OCCBr: addition of hydrogen bromide to the C=C bond; -0.712; -0.233; 3.9
- C=COC(=O)COC(C)=O + [H][H] (hydrogen) -> CCOC(=O)COC(C)=O: hydrogenation of the C=C bond; -1.356; -0.967; 16.3
- C=COC(=O)COC(C)=O + ClCl (chlorine) -> C=COC(=O)COC(=O)CCl + Cl (hydrogen chloride): chlorination of a saturated carbon; -0.981; -0.938; 15.9
- C=COC(=O)COC(C)=O + O (water) -> CC(=O)OCC(=O)OC(C)O: addition of water to the C=C bond; -0.919; -0.398; 6.7
- C=COC(=O)COC(C)=O + Br (hydrogen bromide) -> CC(=O)OCC(=O)OC(C)Br: addition of hydrogen bromide to the C=C bond; -0.755; -0.270; 4.6
- COc1cccc(NCF)c1 + ClCl (chlorine) -> COc1cc(NCF)ccc1Cl + Cl (hydrogen chloride): chlorination of the aromatic ring; -1.185; -1.156; 19.5
- COc1cccc(NCF)c1 + ClCl (chlorine) -> COc1cccc(NC(F)Cl)c1 + Cl (hydrogen chloride): chlorination of a saturated carbon; -1.263; -1.239; 20.9
- COc1cccc(NCF)c1 + ClCl (chlorine) -> COc1cccc(NCF)c1Cl + Cl (hydrogen chloride): chlorination of the aromatic ring; -1.238; -1.204; 20.3
- COc1cccc(NCF)c1 + O[N+](=O)[O-] (nitric acid) -> COc1cc(NCF)ccc1[N+](=O)[O-] + O (water): nitration of the aromatic ring with nitric acid; -1.116; -1.050; 17.7
- COc1cccc(NCF)c1 + ClCl (chlorine) -> FCNc1cccc(OCCl)c1 + Cl (hydrogen chloride): chlorination of a saturated carbon; -1.311; -1.276; 21.6
- COc1cccc(NCF)c1 + O[N+](=O)[O-] (nitric acid) -> COc1ccc([N+](=O)[O-])c(NCF)c1 + O (water): nitration of the aromatic ring with nitric acid; -1.431; -1.350; 22.8